A relaxed molecule, computed positions (Å). Atoms in the order of the SMILES, hydrogens last

atom x y z
C1 -1.700 2.022 0.049
O2 -1.926 0.804 0.732
C3 -2.091 -0.287 -0.162
C4 -0.796 -0.695 -0.782
C5 -0.446 -0.605 -2.067
C6 0.979 -1.013 -2.306
C7 1.366 -1.694 -0.981
C8 0.362 -1.170 0.069
C9 0.941 -0.009 0.847
O10 1.394 0.989 0.343
O11 0.921 -0.228 2.169
C12 1.407 0.864 2.955
H13 -0.777 1.993 -0.533
H14 -1.618 2.796 0.808
H15 -2.540 2.255 -0.612
H16 -2.820 -0.033 -0.941
H17 -2.498 -1.097 0.442
H18 -1.101 -0.239 -2.848
H19 1.591 -0.129 -2.495
H20 1.094 -1.678 -3.162
H21 2.400 -1.508 -0.698
H22 1.230 -2.771 -1.074
H23 0.062 -1.939 0.780
H24 0.778 1.738 2.805
H25 2.429 1.107 2.677
H26 1.355 0.528 3.983

Bonds of each atom but hydrogen, with their lengths:
C1: O2 1.415, H13 1.092, H14 1.087, H15 1.094
O2: C1 1.415, C3 1.420
C3: O2 1.420, C4 1.493, H16 1.097, H17 1.089
C4: C3 1.493, C5 1.335, C8 1.514
C5: C4 1.335, C6 1.501, H18 1.083
C6: C5 1.501, C7 1.539, H19 1.092, H20 1.090
C7: C6 1.539, C8 1.544, H21 1.088, H22 1.090
C8: C4 1.514, C7 1.544, C9 1.513, H23 1.089
C9: C8 1.513, O10 1.206, O11 1.340
O10: C9 1.206
O11: C9 1.340, C12 1.431
C12: O11 1.431, H24 1.087, H25 1.087, H26 1.083

Double bonds: C4=C5, C9=O10

SMILES: COCC1=CCC[C@H]1C(=O)OC